**Calculated reaction energies (isolated molecules, 298.15 K, from a machine-learned potential, ±3 kJ/mol)**

reaction,reaction enthalpy (kJ/mol)
CC(=O)Nc1cnccc1OC(C)=O + O[N+](=O)[O-] ⇌ CC(=O)Nc1cnc([N+](=O)[O-])cc1OC(C)=O + O,-120.5
CC(=O)Nc1cnccc1OC(C)=O + O[N+](=O)[O-] ⇌ CC(=O)Nc1cncc([N+](=O)[O-])c1OC(C)=O + O,-106.0
CC(=O)Nc1cnccc1OC(C)=O + O ⇌ CC(=O)Nc1cnccc1O + CC(=O)O,-35.6
CC(=O)Nc1cnccc1OC(C)=O + O ⇌ CC(=O)O + CC(=O)Oc1ccncc1N,-2.2
CC(=O)Oc1nc([N+](=O)[O-])co1 + 3 [H][H] ⇌ CC(=O)Oc1nc(N)co1 + 2 O,-483.3
CC(=O)Oc1nc([N+](=O)[O-])co1 + ClCl ⇌ CC(=O)Oc1nc([N+](=O)[O-])c(Cl)o1 + Cl,-95.0
CC(=O)Oc1nc([N+](=O)[O-])co1 + O[N+](=O)[O-] ⇌ CC(=O)Oc1nc([N+](=O)[O-])c([N+](=O)[O-])o1 + O,-54.0
CC(=O)Oc1nc([N+](=O)[O-])co1 + O ⇌ CC(=O)O + O=[N+]([O-])c1coc(O)n1,-29.4
O=C1C=CC(=O)C(C2CO2)=C1 + BrBr ⇌ O=C1C=C(C2CO2)C(=O)C(Br)C1Br,-81.9
O=C1C=CC(=O)C(C2CO2)=C1 + O ⇌ O=C1C=CC(O)(O)C=C1C1CO1,-0.8
O=C1C=CC(=O)C(C2CO2)=C1 + NO ⇌ O=C1C=CC(=NO)C=C1C1CO1 + O,-70.8
O=C1C=CC(=O)C(C2CO2)=C1 + O ⇌ O=C1C=CC(O)(O)C(C2CO2)=C1,-4.0